## Enthalpies of isomers of C12H16N2O3S, computed (isolated molecules, 298.15 K, from a machine-learned potential, ±0.3 kcal/mol)

| isomer | enthalpy above the lowest of these (kcal/mol) |
| --- | --- |
| Nc1ccc(/C=C/[C@H]2CC[C@@H](S(N)(=O)=O)O2)cc1 | 0.0 |
| Nc1ccc(/C=C/[C@H]2CC[C@H](S(N)(=O)=O)O2)cc1 | 1.2 |
| Nc1ccc(/C=C\[C@H]2CC[C@@H](S(N)(=O)=O)O2)cc1 | 2.2 |
| Nc1ccc(/C=C\[C@H]2CC[C@H](S(N)(=O)=O)O2)cc1 | 2.5 |